Computed bonds broken and formed (gas phase, 298.15 K, bond dissociation enthalpies in kJ/mol, ±3 kJ/mol):

O=CCNC(=O)c1cccc(-c2ccccc2)c1 + [H][H] (hydrogen) -> NC(=O)c1cccc(-c2ccccc2)c1 + CC=O (acetaldehyde)
Broken: N-C in O=CCNC(=O)c1cccc(-c2ccccc2)c1 370.0, H-H in [H][H] (hydrogen) 435.4
Formed: N-H in NC(=O)c1cccc(-c2ccccc2)c1 462.0, C-H in CC=O (acetaldehyde) 398.6
ΔH = 805.4 - 860.6 = -55.2 kJ/mol